Deprotonation enthalpies of CC(=O)OCC=CC#N, computed (isolated molecules, 298.15 K, machine-learned potential, ±2 kJ/mol)

ion formed	atom	deprotonation enthalpy (kJ/mol)
[CH2-]C(=O)OCC=CC#N	C	1510.2